## Calculated reaction enthalpies from bond strengths (isolated molecules, 298.15 K, bond dissociation enthalpies in kJ/mol, ±1.9 kJ/mol)

C#CC(C)C=O + BrBr -> O=CBr + C#CC(C)Br
Broken: C-C in C#CC(C)C=O 294, Br-Br in BrBr 192
Formed: C-Br in O=CBr 283, C-Br in C#CC(C)Br 238
ΔH = 486 - 521 = -35 kJ/mol